Computed isomers (isolated molecules, 298.15 K, from a machine-learned potential, ±0.3 kcal/mol):

C9H15NO3

{"isomer": "COC(=O)[C@@H]1CO[C@@H]2NC[C@@H](C)[C@H]21", "enthalpy_above_the_lowest_of_these_kcal_per_mol": 15.2}
{"isomer": "COC(=O)[C@@H]1CO[C@@H]2NC[C@H](C)[C@H]21", "enthalpy_above_the_lowest_of_these_kcal_per_mol": 13.8}
{"isomer": "COC(=O)[C@@H]1CO[C@H]2NC[C@@H](C)[C@@H]21", "enthalpy_above_the_lowest_of_these_kcal_per_mol": 13.7}
{"isomer": "COC(=O)[C@@H]1CO[C@@H]2NC[C@H](C)[C@@H]21", "enthalpy_above_the_lowest_of_these_kcal_per_mol": 0.0}

C10H13N3O2S2

{"isomer": "NS(=O)(=O)[C@@H]1CC[C@@H](/N=C\\c2ccccn2)S1", "enthalpy_above_the_lowest_of_these_kcal_per_mol": 5.3}
{"isomer": "NS(=O)(=O)[C@@H]1CC[C@H](/N=C\\c2ccccn2)S1", "enthalpy_above_the_lowest_of_these_kcal_per_mol": 4.4}
{"isomer": "NS(=O)(=O)[C@@H]1CC[C@H](/N=C/c2ccccn2)S1", "enthalpy_above_the_lowest_of_these_kcal_per_mol": 0.2}
{"isomer": "NS(=O)(=O)[C@@H]1CC[C@@H](/N=C/c2ccccn2)S1", "enthalpy_above_the_lowest_of_these_kcal_per_mol": 0.0}

C11H17N4O2PS

{"isomer": "CN(CP(C)C)[C@@H]1c2nnc(S)nc2C[C@@H]1C(=O)O", "enthalpy_above_the_lowest_of_these_kcal_per_mol": 1.1}
{"isomer": "CN(CP(C)C)[C@@H]1c2nnc(S)nc2C[C@H]1C(=O)O", "enthalpy_above_the_lowest_of_these_kcal_per_mol": 0.0}

C19H29NOSi

{"isomer": "CC(=O)[C@@H]1CCC[C@@H]([Si](C)(C)C)[C@H]2Cc3cnccc3[C@@H]2C1", "enthalpy_above_the_lowest_of_these_kcal_per_mol": 2.7}
{"isomer": "CC(=O)[C@@H]1CCC[C@@H]([Si](C)(C)C)[C@H]2Cc3cnccc3[C@H]2C1", "enthalpy_above_the_lowest_of_these_kcal_per_mol": 0.7}
{"isomer": "CC(=O)[C@@H]1CCC[C@@H]([Si](C)(C)C)[C@@H]2Cc3cnccc3[C@@H]2C1", "enthalpy_above_the_lowest_of_these_kcal_per_mol": 0.5}
{"isomer": "CC(=O)[C@@H]1CCC[C@@H]([Si](C)(C)C)[C@@H]2Cc3cnccc3[C@H]2C1", "enthalpy_above_the_lowest_of_these_kcal_per_mol": 0.0}